**Calculated bonds broken and formed (gas phase, 298.15 K, bond dissociation enthalpies in kcal/mol, ±0.5 kcal/mol)**

CNC1CNCO1 + hydrogen bromide, Br -> CNBr + C1COCN1
Broken: N-C in CNC1CNCO1 85.1, Br-H in hydrogen bromide, Br 87.2
Formed: N-Br in CNBr 49.5, C-H in C1COCN1 94.1
ΔH = 172.3 - 143.6 = 28.7 kcal/mol

Nc1ccccc1CO + ammonia, N -> hydrazine, NN + benzyl alcohol, OCc1ccccc1
Broken: N-C in Nc1ccccc1CO 106.8, N-H in ammonia, N 107.2
Formed: N-N in hydrazine, NN 65.4, C-H in benzyl alcohol, OCc1ccccc1 112.6
ΔH = 214.0 - 178.0 = 36.0 kcal/mol